# Calculated bond strengths (gas phase, 298.15 K, some bonds left out, machine-learned potential, ±1.8 kJ/mol)

## BC[Si](C)(C)C

| bond | radicals formed | bond dissociation enthalpy (kJ/mol) |
| --- | --- | --- |
| C-Si | B[CH2] + C[Si](C)C | 371 |
| C-Si | BC[Si](C)C + methyl radical, [CH3] | 382 |
| C-H | B[CH][Si](C)(C)C + hydrogen atom, [H] | 405 |
| C-H | BC[Si]([CH2])(C)C + hydrogen atom, [H] | 424 |
| B-H | [BH]C[Si](C)(C)C + hydrogen atom, [H] | 435 |
| C-B | [BH2] + [CH2][Si](C)(C)C | 450 |

## BCc1ccc(C)cc1

| bond | radicals formed | bond dissociation enthalpy (kJ/mol) |
| --- | --- | --- |
| C-H | B[CH]c1ccc(C)cc1 + hydrogen atom, [H] | 335 |
| C-H | BCc1ccc([CH2])cc1 + hydrogen atom, [H] | 372 |
| C-B | [BH2] + [CH2]c1ccc(C)cc1 | 384 |
| C-C | B[CH2] + Cc1cc[c]cc1 | 398 |
| C-C | BCc1cc[c]cc1 + methyl radical, [CH3] | 433 |
| B-H | [BH]Cc1ccc(C)cc1 + hydrogen atom, [H] | 439 |
| C-H | BCc1c[c]c(C)cc1 + hydrogen atom, [H] | 471 |
| C-H | BCc1[c]cc(C)cc1 + hydrogen atom, [H] | 472 |

## BCc1ccco1

| bond | radicals formed | bond dissociation enthalpy (kJ/mol) |
| --- | --- | --- |
| C-H | B[CH]c1ccco1 + hydrogen atom, [H] | 318 |
| C-B | [BH2] + [CH2]c1ccco1 | 372 |
| C-C | B[CH2] + [c]1ccco1 | 436 |
| B-H | [BH]Cc1ccco1 + hydrogen atom, [H] | 442 |
| C-H | BCc1cc[c]o1 + hydrogen atom, [H] | 501 |
| C-H | BCc1c[c]co1 + hydrogen atom, [H] | 503 |

## BCc1cccs1

| bond | radicals formed | bond dissociation enthalpy (kJ/mol) |
| --- | --- | --- |
| C-H | B[CH]c1cccs1 + hydrogen atom, [H] | 319 |
| C-B | [BH2] + [CH2]c1cccs1 | 375 |
| C-C | B[CH2] + [c]1cccs1 | 419 |
| B-H | [BH]Cc1cccs1 + hydrogen atom, [H] | 439 |
| C-H | BCc1[c]ccs1 + hydrogen atom, [H] | 483 |
| C-H | BCc1c[c]cs1 + hydrogen atom, [H] | 484 |
| C-H | BCc1cc[c]s1 + hydrogen atom, [H] | 492 |

## BCc1ccncc1

| bond | radicals formed | bond dissociation enthalpy (kJ/mol) |
| --- | --- | --- |
| C-H | B[CH]c1ccncc1 + hydrogen atom, [H] | 344 |
| C-B | [BH2] + [CH2]c1ccncc1 | 386 |
| C-C | B[CH2] + [c]1ccncc1 | 394 |
| B-H | [BH]Cc1ccncc1 + hydrogen atom, [H] | 439 |
| C-H | BCc1c[c]ncc1 + hydrogen atom, [H] | 449 |
| C-H | BCc1[c]cncc1 + hydrogen atom, [H] | 472 |

## C#CBC

| bond | radicals formed | bond dissociation enthalpy (kJ/mol) |
| --- | --- | --- |
| C-H | C#CB[CH2] + hydrogen atom, [H] | 396 |
| B-H | C#C[B]C + hydrogen atom, [H] | 421 |
| C-B | [BH]C#C + methyl radical, [CH3] | 422 |
| C-H | [C]#CBC + hydrogen atom, [H] | 548 |
| C-B | [C]#C + [BH]C | 609 |